Reaction enthalpies from bond strengths, computed (gas phase, 298.15 K, bond dissociation enthalpies in kJ/mol, from a machine-learned potential, ±2 kJ/mol)

CC(C)(C)CC(=O)c1cccc(C(=O)O)c1 + Br (hydrogen bromide) -> CC(C)(C)CC(=O)c1cccc(Br)c1 + O=CO (formic acid): ΔH 58.0 kJ/mol
  broken: C-C in CC(C)(C)CC(=O)c1cccc(C(=O)O)c1 446.9, Br-H in Br (hydrogen bromide) 364.7
  formed: C-Br in CC(C)(C)CC(=O)c1cccc(Br)c1 342.0, C-H in O=CO (formic acid) 411.6

C1Cc2[nH]nnc21 + C (methane) -> CC1Cc2[nH]nnc21 + [H][H] (hydrogen): ΔH 43.1 kJ/mol
  broken: C-H in C1Cc2[nH]nnc21 405.5, C-H in C (methane) 438.0
  formed: C-C in CC1Cc2[nH]nnc21 365.0, H-H in [H][H] (hydrogen) 435.4

C#Cc1cc(C=C)ccn1 + C (methane) -> C=CC (propene) + C#Cc1ccccn1 (2-ethynylpyridine): ΔH 29.8 kJ/mol
  broken: C-C in C#Cc1cc(C=C)ccn1 484.6, C-H in C (methane) 438.0
  formed: C-C in C=CC (propene) 423.0, C-H in C#Cc1ccccn1 (2-ethynylpyridine) 469.8